Enthalpies of isomers, computed (isolated molecules, 298.15 K, from a machine-learned potential, ±1 kJ/mol)

C15H26N2O2S

| isomer | relative enthalpy (kJ/mol) |
| --- | --- |
| C[C@H]1CC[C@](N)(C=O)[C@H]2C[C@@H](C(=O)CN)SCC[C@H]2C1 | 0.0 |
| C[C@H]1CC[C@](N)(C=O)[C@@H]2C[C@@H](C(=O)CN)SCC[C@@H]2C1 | 0.8 |
| C[C@H]1CC[C@](N)(C=O)[C@H]2C[C@H](C(=O)CN)SCC[C@@H]2C1 | 6.0 |
| C[C@H]1CC[C@@](N)(C=O)[C@H]2C[C@@H](C(=O)CN)SCC[C@H]2C1 | 10.0 |

C12H10N2O4

| isomer | relative enthalpy (kJ/mol) |
| --- | --- |
| C=C/C=C(\C(N)=O)C(=O)c1ccc([N+](=O)[O-])cc1 | 0.0 |
| C=C/C=C(/C(N)=O)C(=O)c1ccc([N+](=O)[O-])cc1 | 1.1 |

C5H9NO2S

| isomer | relative enthalpy (kJ/mol) |
| --- | --- |
| CC[C@](O)(C#N)[S@@](C)=O | 0.0 |
| CC[C@](O)(C#N)[S@](C)=O | 9.0 |

C8H11NOSi

| isomer | relative enthalpy (kJ/mol) |
| --- | --- |
| O/N=C(\[SiH3])Cc1ccccc1 | 0.0 |
| O/N=C(/[SiH3])Cc1ccccc1 | 2.4 |